Molecules relaxed and distorted: calculated positions (Å); atoms in the order of the SMILES, hydrogens last

# O=C1C=CC(=O)C(c2ccc([N+](=O)[O-])cc2)=C1

16.2 kcal/mol higher:
atom x y z
O1 -3.265 2.975 1.108
C2 -2.345 2.226 1.428
C3 -1.965 2.170 2.840
C4 -0.896 1.370 3.235
C5 -0.158 0.564 2.262
O6 0.726 -0.148 2.610
C7 -0.551 0.632 0.822
C8 0.131 -0.183 -0.207
C9 -0.532 -0.812 -1.231
C10 0.054 -1.550 -2.180
C11 1.449 -1.650 -2.128
N12 2.174 -2.419 -3.180
O13 1.505 -2.985 -3.955
O14 3.375 -2.405 -3.135
C15 2.202 -0.983 -1.113
C16 1.523 -0.290 -0.191
C17 -1.587 1.500 0.440
H18 -2.480 2.806 3.571
H19 -0.581 1.324 4.265
H20 -1.659 -0.704 -1.204
H21 -0.472 -2.032 -2.941
H22 3.270 -1.080 -1.170
H23 2.096 0.197 0.596
H24 -1.874 1.578 -0.564

Relaxed:
atom x y z
O1 -3.275 2.968 1.102
C2 -2.342 2.262 1.448
C3 -1.932 2.174 2.863
C4 -0.916 1.383 3.228
C5 -0.169 0.566 2.247
O6 0.732 -0.164 2.619
C7 -0.566 0.657 0.807
C8 0.151 -0.156 -0.194
C9 -0.576 -0.795 -1.204
C10 0.067 -1.539 -2.181
C11 1.448 -1.632 -2.134
N12 2.140 -2.414 -3.166
O13 1.451 -2.994 -3.993
O14 3.361 -2.436 -3.135
C15 2.200 -1.016 -1.145
C16 1.543 -0.283 -0.168
C17 -1.587 1.467 0.462
H18 -2.494 2.771 3.567
H19 -0.590 1.286 4.254
H20 -1.655 -0.723 -1.213
H21 -0.478 -2.044 -2.961
H22 3.273 -1.117 -1.148
H23 2.114 0.196 0.612
H24 -1.899 1.581 -0.567

# CC#CC/C(=N/O)OC(C)=O

Relaxed:
atom x y z
C1 -1.401 3.196 0.485
C2 -0.398 2.262 -0.015
C3 0.440 1.501 -0.433
C4 1.428 0.551 -0.943
C5 1.523 -0.677 -0.087
N6 2.668 -1.108 0.257
O7 2.584 -2.266 1.031
O8 0.372 -1.251 0.396
C9 -0.594 -1.597 -0.507
C10 -1.849 -1.977 0.209
O11 -0.417 -1.590 -1.691
H12 -2.329 3.105 -0.076
H13 -1.615 3.006 1.535
H14 -1.047 4.223 0.393
H15 2.420 0.997 -0.973
H16 1.156 0.254 -1.956
H17 3.509 -2.454 1.202
H18 -2.559 -2.385 -0.501
H19 -2.264 -1.090 0.683
H20 -1.626 -2.700 0.991

8.4 kcal/mol higher:
atom x y z
C1 -1.365 3.216 0.477
C2 -0.414 2.280 -0.001
C3 0.407 1.538 -0.432
C4 1.416 0.552 -0.924
C5 1.482 -0.689 -0.103
N6 2.675 -1.116 0.277
O7 2.599 -2.245 1.036
O8 0.379 -1.244 0.405
C9 -0.566 -1.596 -0.486
C10 -1.863 -1.958 0.230
O11 -0.433 -1.622 -1.678
H12 -2.312 3.073 -0.071
H13 -1.614 3.049 1.532
H14 -1.040 4.242 0.378
H15 2.442 0.990 -0.988
H16 1.149 0.276 -1.948
H17 3.507 -2.456 1.216
H18 -2.560 -2.370 -0.516
H19 -2.230 -1.085 0.639
H20 -1.622 -2.717 0.978